Calculated conformers (gas phase, atoms numbered as in the SMILES, hydrogens last, ±0.4 kJ/mol)

C[C@@H]1CCCC[C@@](F)(C(=O)N[C@]23CCCC[C@@]2([N+](=O)[O-])NCN3)C1:

conformer: shape | relative energy (kJ/mol)
1: C6-C7-C9-O10 68°; C7-C9-N11-C12 177°; C9-N11-C12-C13 65°; C16-C17-N18-O19 163°; N11 on C12 axial; N23 on C12 equatorial; N18 on C17 equatorial; N21 on C17 axial; hydrogen bond N23-H···O19 2.27 Å | 0.00
2: C6-C7-C9-O10 70°; C7-C9-N11-C12 175°; C9-N11-C12-C13 95°; C16-C17-N18-O19 -166°; N11 on C12 axial; N23 on C12 equatorial; N18 on C17 equatorial; N21 on C17 axial; hydrogen bond N23-H···O19 2.21 Å | 1.67
3: C6-C7-C9-O10 70°; C7-C9-N11-C12 179°; C9-N11-C12-C13 64°; C16-C17-N18-O19 -30°; N11 on C12 axial; N23 on C12 equatorial; N18 on C17 equatorial; N21 on C17 axial | 4.86
4: C6-C7-C9-O10 66°; C7-C9-N11-C12 -177°; C9-N11-C12-C13 2°; C16-C17-N18-O19 -6°; N11 on C12 axial; N23 on C12 equatorial; N18 on C17 equatorial; N21 on C17 axial | 6.94
5: C6-C7-C9-O10 85°; C7-C9-N11-C12 169°; C9-N11-C12-C13 -75°; C16-C17-N18-O19 77°; N11 on C12 equatorial; N23 on C12 axial; N18 on C17 axial; N21 on C17 equatorial; hydrogen bond N11-H···O20 2.16 Å; hydrogen bond N23-H···O10 2.07 Å | 8.03

C[C@@H]1CCCC[C@@](F)(C(=O)N[C@]23CCCC[C@]2([N+](=O)[O-])NCN3)C1:

1: C6-C7-C9-O10 61°; C7-C9-N11-C12 -172°; C9-N11-C12-C13 -76°; C16-C17-N18-O19 65°; N11 on C12 axial; N23 on C12 equatorial; N18 on C17 axial; N21 on C17 equatorial; hydrogen bond N23-H···O10 2.29 Å | 0.00
2: C6-C7-C9-O10 71°; C7-C9-N11-C12 -177°; C9-N11-C12-C13 -74°; C16-C17-N18-O19 -110°; N11 on C12 axial; N23 on C12 equatorial; N18 on C17 axial; N21 on C17 equatorial | 5.40
3: C6-C7-C9-O10 66°; C7-C9-N11-C12 -167°; C9-N11-C12-C13 -55°; C16-C17-N18-O19 132°; N11 on C12 axial; N23 on C12 equatorial; N18 on C17 axial; N21 on C17 equatorial; hydrogen bond N23-H···O19 2.22 Å | 24.24
4: C6-C7-C9-O10 62°; C7-C9-N11-C12 -164°; C9-N11-C12-C13 -56°; C16-C17-N18-O19 135°; N11 on C12 axial; N23 on C12 equatorial; N18 on C17 axial; N21 on C17 equatorial; hydrogen bond N23-H···O19 2.21 Å | 24.43